# Computed conformers (gas phase, atoms numbered as in the SMILES, hydrogens last, machine-learned potential, ±0.1 kcal/mol)

## COc1ccc(-c2ccc(CCl)[nH]2)cc1

conformer,shape,energy above the lowest (kcal/mol)
1,C1-O2-C3-C4 180°; C5-C6-C7-C8 27°; C9-C10-C11-Cl12 -121°,0.00
2,C1-O2-C3-C4 1°; C5-C6-C7-C8 28°; C9-C10-C11-Cl12 -120°,0.02
3,C1-O2-C3-C4 2°; C5-C6-C7-C8 -28°; C9-C10-C11-Cl12 -120°,0.16

## CP(C)N[C@H](c1ccc[nH]1)N(N)[C@H](O)[C@H](F)c1nnn(C=O)n1

conformer,shape,energy above the lowest (kcal/mol)
1,C1-P2-N4-C5 -156°; P2-N4-C5-C6 -92°; N4-C5-C6-C7 -5°; N4-C5-N11-N12 -59°; C5-N11-N12-H36 -99°,0.00
2,C1-P2-N4-C5 -121°; P2-N4-C5-C6 -132°; N4-C5-C6-C7 -166°; N4-C5-N11-N12 -64°; C5-N11-N12-H36 -82°; hydrogen bond O14-H···N23 2.22 Å,1.83
3,C1-P2-N4-C5 -165°; P2-N4-C5-C6 -70°; N4-C5-C6-C7 -75°; N4-C5-N11-N12 -180°; C5-N11-N12-H36 -69°,2.72
4,C1-P2-N4-C5 67°; P2-N4-C5-C6 164°; N4-C5-C6-C7 138°; N4-C5-N11-N12 63°; C5-N11-N12-H36 -129°; hydrogen bond N12-H···O14 2.23 Å,3.40
5,C1-P2-N4-C5 -97°; P2-N4-C5-C6 -167°; N4-C5-C6-C7 104°; N4-C5-N11-N12 64°; C5-N11-N12-H36 161°; hydrogen bond N12-H···O14 2.19 Å; hydrogen bond O14-H···N23 2.20 Å,3.63

## CP(C)N[C@H](c1ccc[nH]1)N(N)[C@@H](O)[C@H](F)c1nnn(C=O)n1

conformer,shape,energy above the lowest (kcal/mol)
1,C1-P2-N4-C5 -95°; P2-N4-C5-C6 45°; N4-C5-C6-C7 -76°; N4-C5-N11-N12 -58°; C5-N11-N12-H36 -51°,0.00
2,C1-P2-N4-C5 -161°; P2-N4-C5-C6 -82°; N4-C5-C6-C7 105°; N4-C5-N11-N12 179°; C5-N11-N12-H36 -83°; hydrogen bond N12-H···N18 2.25 Å,0.28
3,C1-P2-N4-C5 -162°; P2-N4-C5-C6 -79°; N4-C5-C6-C7 -42°; N4-C5-N11-N12 159°; C5-N11-N12-H36 32°; hydrogen bond N12-H···N18 2.29 Å,0.73
4,C1-P2-N4-C5 66°; P2-N4-C5-C6 -137°; N4-C5-C6-C7 165°; N4-C5-N11-N12 64°; C5-N11-N12-H36 85°,0.99
5,C1-P2-N4-C5 -176°; P2-N4-C5-C6 -168°; N4-C5-C6-C7 139°; N4-C5-N11-N12 62°; C5-N11-N12-H36 58°,2.85